# Enthalpies of isomers (computed, isolated molecules, 298.15 K)

## C14H19NO3 (±3 kJ/mol)

isomer	enthalpy above the lowest of these (kJ/mol)
CC(=O)Nc1cccc(C(=O)OCC(C)(C)C)c1	0.0
CC(=O)OCNC(=O)c1cccc(C(C)(C)C)c1	2.0
CC(=O)CC[C@@H](C)OC(=O)Cc1ccc(N)cc1	38.0
COC(=O)[C@@H]1CCCO[C@H]1N(C)c1ccccc1	138.0
O=C([C@@H](O)c1ccoc1)[C@@]12CCCCN[C@@H]1CC2	282.1

## C4H7NO2S (±0.8 kJ/mol)

isomer	enthalpy above the lowest of these (kJ/mol)
C[S@@](=O)/C=C/C(N)=O	0.0
C[S@@](=O)/C=C\C(N)=O	11.0